Proton affinities, calculated (gas phase, 298.15 K, ±0.5 kcal/mol):

FCCC#CC1CO1

| ion formed | atom | proton affinity (kcal/mol) |
| --- | --- | --- |
| FCCC#CC1C[OH+]1 | O | 191.7 |

CC(=O)c1cscc1C

| ion formed | atom | proton affinity (kcal/mol) |
| --- | --- | --- |
| CC(=[OH+])c1cscc1C | O | 207.9 |